Molecules in contact, calculated (isolated molecules, best geometry found, against the relaxed molecules far apart, ±0.4 kJ/mol)

| pair | energy gained on contact (kJ/mol) | closest contact |
| --- | --- | --- |
| O=C(CO)CBr with methane, C | 8 | H···H 2.59 Å |
| CP(C)CF with dimethyl ether, COC | 17 | H···O 2.40 Å |